Calculated enthalpies of homolysis (gas phase, 298.15 K, ±2 kJ/mol)

O=C(O)C=CC(=O)OCc1ccc(Cl)cc1

bond	radicals formed	enthalpy of homolysis (kJ/mol)
C-O	[O]C(=O)C=CC(=O)O + [CH2]c1ccc(Cl)cc1	325.5
C-H	O=C(O)C=CC(=O)O[CH]c1ccc(Cl)cc1 + hydrogen atom ([H])	363.2
C-O	O=[C]C=CC(=O)O + [O]Cc1ccc(Cl)cc1	375.4
C-Cl	O=C(O)C=CC(=O)OCc1cc[c]cc1 + chlorine atom ([Cl])	405.7
C-C	[CH2]OC(=O)C=CC(=O)O + Clc1cc[c]cc1	428.0
C-C	O=[C]O + [CH]=CC(=O)OCc1ccc(Cl)cc1	436.3
C-C	[CH]=CC(=O)O + O=[C]OCc1ccc(Cl)cc1	439.1
C-O	O=[C]C=CC(=O)OCc1ccc(Cl)cc1 + hydroxyl radical ([OH])	458.0
O-H	[O]C(=O)C=CC(=O)OCc1ccc(Cl)cc1 + hydrogen atom ([H])	461.7
C-H	O=C(O)C=CC(=O)OCc1[c]cc(Cl)cc1 + hydrogen atom ([H])	473.1
C-H	O=C(O)C=[C]C(=O)OCc1ccc(Cl)cc1 + hydrogen atom ([H])	473.4
C-H	O=C(O)[C]=CC(=O)OCc1ccc(Cl)cc1 + hydrogen atom ([H])	473.8
C-H	O=C(O)C=CC(=O)OCc1c[c]c(Cl)cc1 + hydrogen atom ([H])	479.4

O=C(O)CCOC(=O)C=CS

bond	radicals formed	enthalpy of homolysis (kJ/mol)
C-C	[CH2]C(=O)O + [CH2]OC(=O)C=CS	356.3
S-H	O=C(O)CCOC(=O)C=C[S] + hydrogen atom ([H])	356.5
C-O	[CH2]CC(=O)O + [O]C(=O)C=CS	378.1
C-S	[CH]=CC(=O)OCCC(=O)O + sulfanyl radical ([SH])	382.6
C-C	O=[C]O + [CH2]COC(=O)C=CS	390.5
C-H	O=C(O)[CH]COC(=O)C=CS + hydrogen atom ([H])	401.6
C-H	O=C(O)C[CH]OC(=O)C=CS + hydrogen atom ([H])	419.0
C-O	[O]CCC(=O)O + O=[C]C=CS	422.7
C-H	O=C(O)CCOC(=O)C=[C]S + hydrogen atom ([H])	451.0
C-C	O=[C]OCCC(=O)O + [CH]=CS	456.0
C-O	O=[C]CCOC(=O)C=CS + hydroxyl radical ([OH])	459.1
O-H	[O]C(=O)CCOC(=O)C=CS + hydrogen atom ([H])	460.5
C-H	O=C(O)CCOC(=O)[C]=CS + hydrogen atom ([H])	470.5

O=C(O)COC(=O)C=CS

bond	radicals formed	enthalpy of homolysis (kJ/mol)
C-O	[CH2]C(=O)O + [O]C(=O)C=CS	351.5
S-H	O=C(O)COC(=O)C=C[S] + hydrogen atom ([H])	357.3
C-C	O=[C]O + [CH2]OC(=O)C=CS	372.9
C-S	[CH]=CC(=O)OCC(=O)O + sulfanyl radical ([SH])	381.3
C-H	O=C(O)[CH]OC(=O)C=CS + hydrogen atom ([H])	386.5
C-O	[O]CC(=O)O + O=[C]C=CS	425.5
C-H	O=C(O)COC(=O)C=[C]S + hydrogen atom ([H])	451.2
C-O	O=[C]COC(=O)C=CS + hydroxyl radical ([OH])	456.4
C-C	O=[C]OCC(=O)O + [CH]=CS	460.7
O-H	[O]C(=O)COC(=O)C=CS + hydrogen atom ([H])	465.7
C-H	O=C(O)COC(=O)[C]=CS + hydrogen atom ([H])	471.7

O=CC=CC(=O)OCc1ccc(C(F)(F)F)cc1

bond	radicals formed	enthalpy of homolysis (kJ/mol)
C-O	[O]C(=O)C=CC=O + [CH2]c1ccc(C(F)(F)F)cc1	325.5
C-H	O=CC=CC(=O)O[CH]c1ccc(C(F)(F)F)cc1 + hydrogen atom ([H])	359.9
C-H	O=[C]C=CC(=O)OCc1ccc(C(F)(F)F)cc1 + hydrogen atom ([H])	380.6
C-C	formyl radical ([CH]=O) + [CH]=CC(=O)OCc1ccc(C(F)(F)F)cc1	403.8
C-O	O=[C]C=CC=O + [O]Cc1ccc(C(F)(F)F)cc1	420.8
C-C	[CH2]OC(=O)C=CC=O + FC(F)(F)c1cc[c]cc1	425.8
C-C	[CH]=CC=O + O=[C]OCc1ccc(C(F)(F)F)cc1	437.8
C-C	O=CC=CC(=O)OCc1cc[c]cc1 + F[C](F)F	461.3
C-H	O=C[C]=CC(=O)OCc1ccc(C(F)(F)F)cc1 + hydrogen atom ([H])	464.1
C-H	O=CC=[C]C(=O)OCc1ccc(C(F)(F)F)cc1 + hydrogen atom ([H])	469.7
C-H	O=CC=CC(=O)OCc1[c]cc(C(F)(F)F)cc1 + hydrogen atom ([H])	474.8
C-H	O=CC=CC(=O)OCc1c[c]c(C(F)(F)F)cc1 + hydrogen atom ([H])	478.2
C-F	O=CC=CC(=O)OCc1ccc([C](F)F)cc1 + fluorine atom ([F])	496.8

C#CCC=CC=C=O

bond	radicals formed	enthalpy of homolysis (kJ/mol)
C-H	C#C[CH]C=CC=C=O + hydrogen atom ([H])	315.2
C-C	C#C[CH2] + [CH]=CC=C=O	379.5
C-H	C#CCC=C[C]=C=O + hydrogen atom ([H])	399.8
C-C	[C]#C + [CH2]C=CC=C=O	444.9
C-H	C#CCC=[C]C=C=O + hydrogen atom ([H])	446.8
C-C	[CH]=CCC#C + [CH]=C=O	452.1
C-H	C#CC[C]=CC=C=O + hydrogen atom ([H])	463.5
C-H	[C]#CCC=CC=C=O + hydrogen atom ([H])	558.2

C=C(C)C=CC=C=O

bond	radicals formed	enthalpy of homolysis (kJ/mol)
C-C	C=[C]C=CC=C=O + methyl radical ([CH3])	371.7
C-H	[CH2]C(=C)C=CC=C=O + hydrogen atom ([H])	380.4
C-H	C=C(C)C=C[C]=C=O + hydrogen atom ([H])	388.9
C-H	C=C(C)[C]=CC=C=O + hydrogen atom ([H])	442.2
C-H	C=C(C)C=[C]C=C=O + hydrogen atom ([H])	444.4
C-C	[CH]=CC(=C)C + [CH]=C=O	451.6
C-H	[CH]=C(C)C=CC=C=O + hydrogen atom ([H])	471.6
C-C	C=[C]C + [CH]=CC=C=O	482.3